Isomers, calculated (gas phase, 298.15 K)

**C7H13NO (±0.19 kcal/mol)**

isomer,ΔH relative to the lowest isomer listed (kcal/mol)
C=C(C)C/C(CC)=N\O,0.3
C=C(C)C/C(CC)=N/O,0.0

**C5H8F2O2Si (±0.5 kcal/mol)**

isomer,ΔH relative to the lowest isomer listed (kcal/mol)
O=C1OC[C@@H]([SiH3])[C@@H]1C(F)F,0.0
O=C(/C=C\[SiH3])OCC(F)F,13.9
O=C(/C=C/[C@@H](O)[SiH3])C(F)F,31.6